Reaction enthalpies from bond strengths (computed, isolated molecules, 298.15 K, bond dissociation enthalpies in kJ/mol, ±2 kJ/mol)

CC(Br)CN(C)C + water (O) -> methanol (CO) + CNCC(C)Br
Broken: C-N in CC(Br)CN(C)C 324.2, O-H in water (O) 496.4
Formed: C-O in methanol (CO) 384.1, N-H in CNCC(C)Br 395.9
ΔH = 820.6 - 780.0 = 40.6 kJ/mol

CC(Br)CS(C)(=O)=O + ammonia (N) -> CC(N)CS(C)(=O)=O + hydrogen bromide (Br)
Broken: C-Br in CC(Br)CS(C)(=O)=O 281.7, N-H in ammonia (N) 448.6
Formed: C-N in CC(N)CS(C)(=O)=O 356.3, Br-H in hydrogen bromide (Br) 364.7
ΔH = 730.3 - 721.0 = 9.3 kJ/mol

CC(Br)C[N+](=O)[O-] + bromine (BrBr) -> O=[N+]([O-])CC(Br)CBr + hydrogen bromide (Br)
Broken: C-H in CC(Br)C[N+](=O)[O-] 420.1, Br-Br in bromine (BrBr) 192.5
Formed: C-Br in O=[N+]([O-])CC(Br)CBr 284.8, H-Br in hydrogen bromide (Br) 364.7
ΔH = 612.6 - 649.5 = -36.9 kJ/mol

CC(C#N)CC(F)(F)F + bromine (BrBr) -> FC(F)(F)CBr + CC(Br)C#N
Broken: C-C in CC(C#N)CC(F)(F)F 341.7, Br-Br in bromine (BrBr) 192.5
Formed: C-Br in FC(F)(F)CBr 288.2, C-Br in CC(Br)C#N 242.1
ΔH = 534.2 - 530.3 = 3.9 kJ/mol

CC(C#N)CC(N)=O + water (O) -> methanol (CO) + N#CCCC(N)=O
Broken: C-C in CC(C#N)CC(N)=O 346.6, O-H in water (O) 496.4
Formed: C-O in methanol (CO) 384.1, C-H in N#CCCC(N)=O 391.1
ΔH = 843.0 - 775.2 = 67.8 kJ/mol